# Enthalpies of homolysis (computed, gas phase, 298.15 K, ±2 kJ/mol)

## N#Cc1coc(CN)n1

bond: radicals formed | enthalpy of homolysis (kJ/mol)
- C-C: [C]#N + NCc1n[c]co1 | 575.4
- C-H: N#Cc1[c]oc(CN)n1 + [H] | 511.4
- C-C: N#Cc1co[c]n1 + [CH2]N | 448.1
- N-H: N#Cc1coc(C[NH])n1 + [H] | 425.3
- C-H: N#Cc1coc([CH]N)n1 + [H] | 328.7
- C-N: [CH2]c1nc(C#N)co1 + [NH2] | 312.0

## N#Cc1coc(F)n1

- C-C: [C]#N + Fc1n[c]co1 | 570.7
- C-F: N#Cc1co[c]n1 + [F] | 549.5
- C-H: N#Cc1[c]oc(F)n1 + [H] | 517.5